Computed positions (bohr), relaxed molecules. Atoms in no particular order

atom,x (bohr),y (bohr),z (bohr)
C1,2.943,1.217,-4.382
H2,-3.705,-2.471,0.427
C3,0.594,0.327,1.747
H4,3.176,2.204,-6.112
O5,1.858,2.467,2.597
N6,-0.749,-2.629,5.526
H7,4.104,-1.485,0.966
C8,-0.135,-1.299,3.904
H9,-2.469,-1.548,-2.530
H10,0.766,3.880,2.181
H11,1.498,-3.075,-0.356
C12,2.319,-1.214,-0.022
C13,2.718,0.097,-2.411
C14,-3.443,-0.875,-0.844
O15,-2.359,3.356,0.321
C16,-1.864,1.130,0.369
H17,-5.256,-0.081,-1.382

Bonds of each atom but hydrogen, with their lengths:
C1: H4 2.005, C13 2.278
C3: O5 2.627, C8 2.798, C12 2.912, C16 2.930
O5: C3 2.627, H10 1.834
N6: C8 2.186
C8: C3 2.798, N6 2.186
C12: C3 2.912, H7 2.058, H11 2.061, C13 2.754
C13: C1 2.278, C12 2.754
C14: H2 2.057, H9 2.060, C16 2.826, H17 2.051
O15: C16 2.281
C16: C3 2.930, C14 2.826, O15 2.281

Double bond: O15=C16
Triple bonds: C1#C13, N6#C8

SMILES: C#CC[C@](O)(C#N)C(C)=O

Atoms in the order of the SMILES: C1, C13, C12, C3, O5, C8, N6, C16, C14, O15

atom,x (bohr),y (bohr),z (bohr)
H1,3.034,2.300,-0.809
O2,0.447,-2.100,2.991
O3,-2.035,1.555,-0.895
H4,-5.535,2.131,0.769
C5,-0.613,2.755,0.827
H6,-5.476,1.229,-2.485
H7,1.203,-1.627,4.573
H8,-4.673,4.378,-1.561
H9,2.985,2.456,2.531
C10,4.594,-2.121,1.280
C11,-4.607,2.393,-1.044
O12,-1.362,4.457,2.129
N13,6.642,-2.827,1.580
C14,2.027,1.687,0.881
H15,-1.485,-4.501,0.295
H16,1.161,-2.585,-5.218
C17,1.984,-1.208,0.957
B18,0.828,-2.437,-1.576
O19,1.875,-1.718,-3.795
O20,-0.989,-4.220,-1.431

Bonds of each atom but hydrogen, with their lengths:
O2: H7 1.816, C17 2.701
O3: C5 2.535, C11 2.709
C5: O3 2.535, O12 2.270, C14 2.848
C10: N13 2.187, C17 2.784
C11: O3 2.709, H4 2.053, H6 2.046, H8 2.052
O12: C5 2.270
N13: C10 2.187
C14: H1 2.061, C5 2.848, H9 2.057, C17 2.896
C17: O2 2.701, C10 2.784, C14 2.896, B18 3.043
B18: C17 3.043, O19 2.557, O20 2.550
O19: H16 1.813, B18 2.557
O20: H15 1.818, B18 2.550

Double bond: C5=O12
Triple bond: C10#N13

SMILES: COC(=O)C[C@](O)(C#N)B(O)O

Atoms in the order of the SMILES: C11, O3, C5, O12, C14, C17, O2, C10, N13, B18, O20, O19

atom,x (bohr),y (bohr),z (bohr)
H1,-1.120,4.730,0.592
H2,3.783,-2.100,-0.385
H3,-2.176,4.139,-6.507
H4,-1.910,1.691,3.922
H5,4.024,2.217,0.023
F6,-0.938,-8.944,3.225
H7,1.561,6.050,-0.857
C8,0.920,-4.472,1.223
C9,2.272,2.556,1.041
C10,-1.133,-0.031,3.143
C11,2.077,-2.163,0.738
C12,-2.573,-7.019,3.113
C13,1.060,0.069,1.683
C14,-0.703,4.726,-5.226
H15,3.440,4.202,-4.849
C16,-1.267,-4.546,2.668
C17,-2.299,-2.325,3.635
C18,0.565,4.278,-0.511
H19,-1.246,1.358,-2.843
C20,-0.145,3.076,-2.990
H21,-3.991,-2.399,4.773
H22,1.836,1.578,-6.392
H23,1.724,-6.201,0.494
C24,1.691,3.193,-5.155
F25,-3.891,-7.022,5.269
F26,-4.209,-7.556,1.253
Cl27,3.187,4.178,3.891
H28,-0.540,6.743,-4.967

Bonds of each atom but hydrogen, with their lengths:
F6: C12 2.528
C8: C11 2.628, C16 2.622, H23 2.041
C9: H5 2.054, C13 2.840, C18 2.879, Cl27 3.404
C10: H4 2.043, C13 2.636, C17 2.620
C11: H2 2.043, C8 2.628, C13 2.629
C12: F6 2.528, C16 2.832, F25 2.527, F26 2.535
C13: C9 2.840, C10 2.636, C11 2.629
C14: H3 2.038, C20 2.834, C24 2.844, H28 2.040
C16: C8 2.622, C12 2.832, C17 2.633
C17: C10 2.620, C16 2.633, H21 2.040
C18: H1 2.064, H7 2.062, C9 2.879, C20 2.845
C20: C14 2.834, C18 2.845, H19 2.046, C24 2.841
C24: C14 2.844, H15 2.042, C20 2.841, H22 2.039
F25: C12 2.527
F26: C12 2.535
Cl27: C9 3.404

Aromatic bonds: C8:C11, C8:C16, C10:C13, C10:C17, C11:C13, C16:C17

SMILES: FC(F)(F)c1ccc([C@H](Cl)CC2CC2)cc1

Atoms in the order of the SMILES: F6, C12, F25, F26, C16, C17, C10, C13, C9, Cl27, C18, C20, C24, C14, C11, C8

atom,x (bohr),y (bohr),z (bohr)
C1,-0.287,-7.002,0.358
C2,-1.385,6.274,-2.910
H3,-1.971,7.208,-4.615
C4,0.623,1.252,1.456
H5,0.431,-3.531,3.583
C6,-0.157,3.388,-0.089
O7,1.113,1.437,3.695
H8,-0.835,2.189,-3.959
O9,2.040,-5.752,0.777
H10,-1.517,-5.915,-0.887
C11,0.840,-1.360,0.211
C12,-0.799,3.674,-2.580
C13,1.743,-3.430,1.981
C14,-1.054,7.366,-0.605
H15,3.566,-2.862,2.753
H16,0.156,-8.797,-0.530
O17,-0.311,5.655,1.128
H18,-1.255,-7.351,2.152
O19,0.330,-1.713,-1.983
H20,-1.268,9.269,0.066

Bonds of each atom but hydrogen, with their lengths:
C1: O9 2.675, H10 2.060, H16 2.051, H18 2.068
C2: H3 2.030, C12 2.686, C14 2.572
C4: C6 2.749, O7 2.299, C11 2.902
C6: C4 2.749, C12 2.588, O17 2.578
O7: C4 2.299
O9: C1 2.675, C13 2.632
C11: C4 2.902, C13 2.869, O19 2.280
C12: C2 2.686, C6 2.588, H8 2.027
C13: H5 2.073, O9 2.632, C11 2.869, H15 2.060
C14: C2 2.572, O17 2.546, H20 2.029
O17: C6 2.578, C14 2.546
O19: C11 2.280

Double bonds: C4=O7, C11=O19
Aromatic bonds: C2:C12, C2:C14, C6:C12, C6:O17, C14:O17

SMILES: COCC(=O)C(=O)c1ccco1

Atoms in the order of the SMILES: C1, O9, C13, C11, O19, C4, O7, C6, C12, C2, C14, O17

atom,x (bohr),y (bohr),z (bohr)
H1,-3.623,-0.064,5.880
O2,-0.123,0.900,4.393
Si3,-1.694,-0.518,-3.754
C4,-0.652,0.479,1.958
H5,-1.551,1.767,7.814
O6,-2.769,0.585,1.089
H7,3.548,-3.052,-4.430
H8,-0.976,-1.135,-6.395
C9,1.423,-0.594,-2.014
C10,3.744,-1.209,-3.528
H11,-3.453,-2.493,-2.898
H12,-3.195,3.192,5.233
H13,5.440,-1.219,-2.361
H14,-2.856,2.008,-3.783
C15,-2.278,1.489,5.921
H16,3.403,-0.165,1.465
C17,1.615,-0.122,0.469
H18,3.994,0.156,-5.053

Bonds of each atom but hydrogen, with their lengths:
O2: C4 2.527, C15 2.707
Si3: H8 2.806, C9 3.571, H11 2.780, H14 2.781
C4: O2 2.527, O6 2.291, C17 2.778
O6: C4 2.291
C9: Si3 3.571, C10 2.839, C17 2.535
C10: H7 2.061, C9 2.839, H13 2.059, H18 2.062
C15: H1 2.055, O2 2.707, H5 2.047, H12 2.053
C17: C4 2.778, C9 2.535, H16 2.047

Double bonds: C4=O6, C9=C17

SMILES: COC(=O)/C=C(/C)[SiH3]

Atoms in the order of the SMILES: C15, O2, C4, O6, C17, C9, C10, Si3

atom,x (bohr),y (bohr),z (bohr)
H1,-3.389,4.130,3.143
O2,-8.307,1.243,1.825
O3,-0.571,0.249,2.506
C4,2.723,-0.708,-2.100
C5,-1.069,-3.040,-0.571
C6,-6.064,1.245,2.271
N7,-4.550,-0.510,0.989
C8,5.588,-0.267,-2.080
H9,2.463,-4.683,-1.811
H10,-6.281,4.212,4.888
H11,5.694,3.746,-2.042
C12,6.498,2.195,-3.132
C13,-4.823,3.012,4.097
H14,-3.857,1.960,5.574
H15,-5.549,-1.575,-0.236
C16,1.783,-3.039,-0.767
O17,6.953,-1.905,-1.250
H18,8.547,2.252,-3.060
H19,5.827,2.423,-5.062
C20,-1.977,-0.919,1.130
O21,1.356,0.759,-3.200
H22,2.672,-3.129,1.087
H23,-1.934,-2.830,-2.429
H24,-1.733,-4.822,0.227

Bonds of each atom but hydrogen, with their lengths:
O2: C6 2.287
O3: C20 2.288
C4: C8 2.899, C16 2.845, O21 2.287
C5: C16 2.859, C20 2.866, H23 2.060, H24 2.062
C6: O2 2.287, N7 2.649, C13 2.828
N7: C6 2.649, H15 1.906, C20 2.609
C8: C4 2.899, C12 2.828, O17 2.288
C12: C8 2.828, H11 2.059, H18 2.051, H19 2.056
C13: H1 2.053, C6 2.828, H10 2.047, H14 2.055
C16: C4 2.845, C5 2.859, H9 2.063, H22 2.058
O17: C8 2.288
C20: O3 2.288, C5 2.866, N7 2.609
O21: C4 2.287

Double bonds: O2=C6, O3=C20, C4=O21, C8=O17

SMILES: CC(=O)NC(=O)CCC(=O)C(C)=O

Atoms in the order of the SMILES: C13, C6, O2, N7, C20, O3, C5, C16, C4, O21, C8, C12, O17

atom,x (bohr),y (bohr),z (bohr)
O1,-6.347,2.122,-0.987
C2,4.644,-3.265,-0.079
H3,3.357,-4.065,3.676
H4,8.019,-5.271,-1.119
C5,7.328,-4.060,0.397
H6,1.273,5.353,-1.255
C7,-2.248,3.862,-1.407
C8,1.421,-1.647,-2.898
H9,0.810,2.708,0.643
H10,0.883,-0.979,-4.756
H11,-6.306,3.602,-2.068
H12,-3.988,3.207,5.614
C13,-0.393,-1.744,-0.985
H14,-1.032,-2.723,2.889
H15,7.492,-5.091,2.168
C16,-4.463,3.552,3.648
H17,5.265,-2.314,-3.972
H18,-3.399,-0.775,-3.514
O19,-3.525,1.446,2.271
O20,-3.173,5.318,-2.941
H21,-4.413,-2.250,-0.713
N22,0.114,4.056,-0.498
H23,-3.565,5.308,3.036
H24,-6.500,3.717,3.434
C25,-3.061,-0.900,-1.486
C26,-3.840,1.650,-0.352
H27,8.578,-2.423,0.502
C28,0.346,-2.628,1.385
C29,2.828,-3.372,1.826
C30,3.897,-2.395,-2.452

Bonds of each atom but hydrogen, with their lengths:
O1: H11 1.833, C26 2.629
C2: C5 2.839, C29 2.634, C30 2.636
C5: C2 2.839, H4 2.060, H15 2.056, H27 2.062
C7: O20 2.308, N22 2.538, C26 2.922
C8: H10 2.046, C13 2.638, C30 2.625
C13: C8 2.638, C25 2.843, C28 2.635
C16: H12 2.052, O19 2.685, H23 2.065, H24 2.055
O19: C16 2.685, C26 2.650
O20: C7 2.308
N22: H6 1.897, C7 2.538, H9 1.898
C25: C13 2.843, H18 2.060, H21 2.061, C26 2.897
C26: O1 2.629, C7 2.922, O19 2.650, C25 2.897
C28: C13 2.635, H14 2.042, C29 2.628
C29: C2 2.634, H3 2.045, C28 2.628
C30: C2 2.636, C8 2.625, H17 2.047

Double bond: C7=O20
Aromatic bonds: C2:C29, C2:C30, C8:C13, C8:C30, C13:C28, C28:C29

SMILES: CO[C@](O)(Cc1ccc(C)cc1)C(N)=O

Atoms in the order of the SMILES: C16, O19, C26, O1, C25, C13, C8, C30, C2, C5, C29, C28, C7, N22, O20

atom,x (bohr),y (bohr),z (bohr)
C1,-2.218,-2.267,4.102
H2,-2.452,1.784,5.174
H3,0.693,1.184,1.630
H4,-2.875,-1.864,2.212
H5,-2.821,-4.060,4.865
C6,0.139,3.016,-4.547
C7,-0.601,-1.101,-2.762
O8,4.100,-3.759,1.999
C9,-2.427,3.278,-5.023
H10,1.433,4.514,-5.064
C11,-1.962,-0.065,5.889
C12,1.081,0.843,-3.375
H13,3.151,1.459,3.809
H14,1.425,-2.496,6.089
C15,1.896,0.086,2.897
C16,4.904,-0.478,-0.884
C17,-4.092,1.347,-4.369
C18,3.806,0.632,-2.878
H19,6.942,-0.659,-0.849
C20,0.351,-1.309,4.821
H21,0.114,-2.832,-1.940
C22,3.608,-1.612,1.354
H23,-4.445,-2.368,-2.778
C24,-3.168,-0.844,-3.252
H25,5.031,1.424,-4.315
H26,-2.401,-0.369,7.857
H27,-6.088,1.541,-4.753
H28,-3.130,4.976,-5.911

Bonds of each atom but hydrogen, with their lengths:
C1: H4 2.041, H5 2.040, C11 2.847, C20 2.835
C6: C9 2.623, H10 2.046, C12 2.643
C7: C12 2.643, H21 2.045, C24 2.626
O8: C22 2.295
C9: C6 2.623, C17 2.632, H28 2.041
C11: C1 2.847, H2 2.042, C20 2.835, H26 2.039
C12: C6 2.643, C7 2.643, C18 2.778
C15: H3 2.064, H13 2.072, C20 2.835, C22 2.863
C16: C18 2.533, H19 2.046, C22 2.824
C17: C9 2.632, C24 2.627, H27 2.042
C18: C12 2.778, C16 2.533, H25 2.048
C20: C1 2.835, C11 2.835, H14 2.042, C15 2.835
C22: O8 2.295, C15 2.863, C16 2.824
C24: C7 2.626, C17 2.627, H23 2.044

Double bonds: O8=C22, C16=C18
Aromatic bonds: C6:C9, C6:C12, C7:C12, C7:C24, C9:C17, C17:C24

SMILES: O=C(/C=C\c1ccccc1)CC1CC1

Atoms in the order of the SMILES: O8, C22, C16, C18, C12, C6, C9, C17, C24, C7, C15, C20, C11, C1